## Isomers (computed, gas phase, 298.15 K, ±0.3 kcal/mol)

### C3H8OSi

isomer: ΔH relative to the lowest isomer listed (kcal/mol)
- C[SiH2][C@H]1CO1: 25.3
- OC/C=C/[SiH3]: 20.4
- C[C@H]([SiH3])C=O: 7.2
- C=CCO[SiH3]: 0.0

### C11H16N2O2S

- Cc1ccc(CNC(=O)[C@H](N)[S@@](C)=O)cc1: 3.0
- Cc1ccc(CNC(=O)[C@H](N)[S@](C)=O)cc1: 0.0

### C14H22O2S2

- O=C(OC1CCC1)[C@H]1CCCS[C@H]2CCCS[C@H]21: 3.2
- O=C(OC1CCC1)[C@H]1CCCS[C@@H]2CCCS[C@@H]21: 1.7
- O=C(OC1CCC1)[C@H]1CCCS[C@H]2CCCS[C@@H]21: 1.6
- O=C(OC1CCC1)[C@H]1CCCS[C@@H]2CCCS[C@H]21: 0.0